Conformers (computed, gas phase, atoms numbered as in the SMILES, hydrogens last, ±0.004 eV):

CN(/C=C\C(F)(F)F)Cc1ccco1

conformer: shape | ΔE (eV)
1: C1-N2-C3-C4 -4°; C3-C4-C5-F6 -72°; C1-N2-C9-C10 -69°; N2-C9-C10-C11 107° | 0.000
2: C1-N2-C3-C4 2°; C3-C4-C5-F6 165°; C1-N2-C9-C10 -76°; N2-C9-C10-C11 -15° | 0.004
3: C1-N2-C3-C4 -3°; C3-C4-C5-F6 -72°; C1-N2-C9-C10 -70°; N2-C9-C10-C11 -94° | 0.022
4: C1-N2-C3-C4 -10°; C3-C4-C5-F6 -45°; C1-N2-C9-C10 -77°; N2-C9-C10-C11 -14° | 0.035

C/C(=C/c1cccs1)CC#N

1: C2-C3-C4-C5 -40°; C1-C2-C9-C10 -79° | 0.000
2: C2-C3-C4-C5 171°; C1-C2-C9-C10 20° | 0.041

CC(C)(C)C/C(=N\O)[Si](C)(C)C

1: C1-C2-C5-C6 -176°; C2-C5-C6-N7 94°; C6-N7-O8-H24 177°; C5-C6-Si9-C10 -10° | 0.000
2: C1-C2-C5-C6 2°; C2-C5-C6-N7 81°; C6-N7-O8-H24 178°; C5-C6-Si9-C10 34° | 0.100